**Computed deprotonation enthalpies of COC1NC(C)(C#N)CO1 (gas phase, 298.15 K, ±2 kJ/mol)**

ion formed            atom  deprotonation enthalpy (kJ/mol)
COC1[N-]C(C)(C#N)CO1  N     1501.2